Acidities, computed (gas phase, 298.15 K, from a machine-learned potential, ±2 kJ/mol)

C=CC1CCC([N+](=O)[O-])CC1:

ion formed,atom,deprotonation enthalpy (kJ/mol)
C=CC1CC[C-]([N+](=O)[O-])CC1,C,1489.1

COC(=O)C1CCCC(OC)N1:

ion formed,atom,deprotonation enthalpy (kJ/mol)
COC(=O)[C-]1CCCC(OC)N1,C,1543.9
COC(=O)C1CCCC(OC)[N-]1,N,1575.0

CC(=O)c1nc2ccc(F)cc2[nH]1:

ion formed,atom,deprotonation enthalpy (kJ/mol)
CC(=O)c1nc2ccc(F)cc2[n-]1,N,1398.6
[CH2-]C(=O)c1nc2ccc(F)cc2[nH]1,C,1465.7